Calculated interaction energies (gas phase, molecules kept rigid in the shapes that they have in contact, zero with the same shapes far apart, ±0.1 kcal/mol):

methylammonium, C[NH3+] and chlorine, ClCl, H···Cl:

distance (Å): interaction energy (kcal/mol)
- 1.95: -3.3
- 2.15: -6.5
- 2.35: -7.2
- 2.55: -6.8
- 2.75: -6.0
- 3.05: -4.7
- 3.35: -3.7
- 3.85: -2.4
- 4.35: -1.7
- 5.35: -0.8
- 6.35: -0.4
- 8.35: -0.2

ammonia, N and hydrogen, [H][H], N···H:

- 2.41: -0.3
- 2.61: -0.7
- 2.81: -0.7
- 3.01: -0.7
- 3.21: -0.6
- 3.51: -0.5
- 3.81: -0.3
- 4.31: -0.2
- 4.81: -0.1
- 5.81: 0.0
- 6.81: 0.0
- 8.81: 0.0

O=C(O)NCO and dimethyl ether, COC, H···O:

- 1.31: -1.3
- 1.51: -9.1
- 1.71: -10.7
- 1.91: -9.9
- 2.11: -8.4
- 2.41: -6.1
- 2.71: -4.3
- 3.21: -2.4
- 3.71: -1.4
- 4.71: -0.6
- 5.71: -0.3
- 7.71: -0.1

NC(=S)NBr and phenol, Oc1ccccc1, S···H:

- 1.92: -6.1
- 2.12: -10.3
- 2.32: -11.3
- 2.52: -10.7
- 2.72: -9.5
- 3.02: -7.3
- 3.32: -5.4
- 3.82: -3.1
- 4.32: -1.9
- 5.32: -0.7
- 6.32: -0.3
- 8.32: -0.1